Computed enthalpies of homolysis (gas phase, 298.15 K, ±0.5 kcal/mol):

**C#CC(C)(C)CBr**

| bond | radicals formed | enthalpy of homolysis (kcal/mol) |
| --- | --- | --- |
| C-C | [C]#C + C[C](C)CBr | 116.9 |
| C-C | C#C[C](C)CBr + [CH3] (methyl radical) | 75.8 |
| C-C | C#C[C](C)C + [CH2]Br | 76.4 |
| C-Br | C#CC([CH2])(C)C + [Br] (bromine atom) | 72.3 |
| C-H | [C]#CC(C)(C)CBr + [H] (hydrogen atom) | 133.2 |
| C-H | C#CC([CH2])(C)CBr + [H] (hydrogen atom) | 103.5 |
| C-H | C#CC(C)(C)[CH]Br + [H] (hydrogen atom) | 100.1 |

**C=C=CCBr**

| bond | radicals formed | enthalpy of homolysis (kcal/mol) |
| --- | --- | --- |
| C-C | [CH]=C=C + [CH2]Br | 79.2 |
| C-Br | [CH2]C=C=C + [Br] (bromine atom) | 57.8 |
| C-H | [CH]=C=CCBr + [H] (hydrogen atom) | 89.3 |
| C-H | C=C=[C]CBr + [H] (hydrogen atom) | 90.0 |
| C-H | C=C=C[CH]Br + [H] (hydrogen atom) | 88.2 |

**C=CCP(C)C**

| bond | radicals formed | enthalpy of homolysis (kcal/mol) |
| --- | --- | --- |
| C-C | [CH]=C (vinyl radical) + [CH2]P(C)C | 96.2 |
| C-P | [CH2]C=C (allyl radical) + C[P]C | 59.2 |
| C-P | C=CC[P]C + [CH3] (methyl radical) | 74.4 |
| C-H | [CH]=CCP(C)C + [H] (hydrogen atom) | 111.3 |
| C-H | C=[C]CP(C)C + [H] (hydrogen atom) | 107.5 |
| C-H | C=C[CH]P(C)C + [H] (hydrogen atom) | 84.7 |
| C-H | [CH2]P(C)CC=C + [H] (hydrogen atom) | 97.5 |

**O=C(O)Nc1ncsn1**

| bond | radicals formed | enthalpy of homolysis (kcal/mol) |
| --- | --- | --- |
| C-O | O=[C]Nc1ncsn1 + [OH] (hydroxyl radical) | 111.0 |
| C-N | O=[C]O + [NH]c1ncsn1 | 93.1 |
| C-N | [NH]C(=O)O + [c]1ncsn1 | 116.0 |
| O-H | [O]C(=O)Nc1ncsn1 + [H] (hydrogen atom) | 112.2 |
| N-H | O=C(O)[N]c1ncsn1 + [H] (hydrogen atom) | 109.7 |
| C-H | O=C(O)Nc1n[c]sn1 + [H] (hydrogen atom) | 113.8 |

**C=CSC(C=C)[N+](=O)[O-]**

| bond | radicals formed | enthalpy of homolysis (kcal/mol) |
| --- | --- | --- |
| C-S | [CH]=C (vinyl radical) + C=CC([S])[N+](=O)[O-] | 86.9 |
| C-S | C=C[S] + C=C[CH][N+](=O)[O-] | 49.7 |
| C-C | C=CS[CH][N+](=O)[O-] + [CH]=C (vinyl radical) | 91.3 |
| C-H | [CH]=CSC(C=C)[N+](=O)[O-] + [H] (hydrogen atom) | 112.2 |
| C-H | C=[C]SC(C=C)[N+](=O)[O-] + [H] (hydrogen atom) | 104.5 |
| C-H | C=CS[C](C=C)[N+](=O)[O-] + [H] (hydrogen atom) | 81.0 |
| C-H | C=[C]C(SC=C)[N+](=O)[O-] + [H] (hydrogen atom) | 109.3 |
| C-H | [CH]=CC(SC=C)[N+](=O)[O-] + [H] (hydrogen atom) | 111.9 |
| C-N | C=C[CH]SC=C + O=[N+][O-] | 40.0 |

**CCc1cccc(C)c1**

| bond | radicals formed | enthalpy of homolysis (kcal/mol) |
| --- | --- | --- |
| C-C | [CH3] (methyl radical) + [CH2]c1cccc(C)c1 | 77.4 |
| C-C | [CH2]C (ethyl radical) + Cc1c[c]ccc1 | 101.9 |
| C-C | CCc1c[c]ccc1 + [CH3] (methyl radical) | 102.9 |
| C-H | [CH2]Cc1cccc(C)c1 + [H] (hydrogen atom) | 101.7 |
| C-H | C[CH]c1cccc(C)c1 + [H] (hydrogen atom) | 87.3 |
| C-H | CCc1[c]ccc(C)c1 + [H] (hydrogen atom) | 112.8 |
| C-H | CCc1c[c]cc(C)c1 + [H] (hydrogen atom) | 112.3 |
| C-H | CCc1cc[c]c(C)c1 + [H] (hydrogen atom) | 112.8 |
| C-H | [CH2]c1cccc(CC)c1 + [H] (hydrogen atom) | 89.5 |
| C-H | CCc1[c]c(C)ccc1 + [H] (hydrogen atom) | 112.3 |

**C=C(C)BCC(F)F**

| bond | radicals formed | enthalpy of homolysis (kcal/mol) |
| --- | --- | --- |
| C-C | C=[C]BCC(F)F + [CH3] (methyl radical) | 87.3 |
| C-B | C=[C]C + [BH]CC(F)F | 113.9 |
| C-B | [BH]C(=C)C + [CH2]C(F)F | 106.6 |
| C-C | [CH2]BC(=C)C + F[CH]F | 88.7 |
| C-F | C=C(C)BC[CH]F + [F] (fluorine atom) | 118.5 |
| C-H | [CH]=C(C)BCC(F)F + [H] (hydrogen atom) | 109.3 |
| C-H | [CH2]C(=C)BCC(F)F + [H] (hydrogen atom) | 89.3 |
| B-H | C=C(C)[B]CC(F)F + [H] (hydrogen atom) | 105.3 |
| C-H | C=C(C)B[CH]C(F)F + [H] (hydrogen atom) | 95.3 |
| C-H | C=C(C)BC[C](F)F + [H] (hydrogen atom) | 101.2 |